Conformers (calculated, gas phase, atoms numbered as in the SMILES, hydrogens last, from a machine-learned potential, ±0.4 kJ/mol)

**CN(C)/C=C/C=C/CF**

conformer  shape                                                  ΔE (kJ/mol)
1          C1-N2-C4-C5 150°; C4-C5-C6-C7 -179°; C6-C7-C8-F9 116°  0.0
2          C1-N2-C4-C5 148°; C4-C5-C6-C7 -179°; C6-C7-C8-F9 1°    3.8
3          C1-N2-C4-C5 148°; C4-C5-C6-C7 -27°; C6-C7-C8-F9 121°   11.1
4          C1-N2-C4-C5 -7°; C4-C5-C6-C7 31°; C6-C7-C8-F9 0°       15.3

**CN(C)/C=C\C=C/CF**

conformer  shape                                                 ΔE (kJ/mol)
1          C1-N2-C4-C5 -4°; C4-C5-C6-C7 -174°; C6-C7-C8-F9 128°  0.0
2          C1-N2-C4-C5 176°; C4-C5-C6-C7 44°; C6-C7-C8-F9 149°   2.7

**CN(C)/C=C\C=C\CF**

conformer  shape                                                 ΔE (kJ/mol)
1          C1-N2-C4-C5 151°; C4-C5-C6-C7 179°; C6-C7-C8-F9 116°  0.0
2          C1-N2-C4-C5 -154°; C4-C5-C6-C7 41°; C6-C7-C8-F9 113°  12.3
3          C1-N2-C4-C5 148°; C4-C5-C6-C7 -49°; C6-C7-C8-F9 -2°   17.6

**CN(C)/C=C/C=C/CO**

conformer  shape                                                                    ΔE (kJ/mol)
1          C1-N2-C4-C5 -9°; C4-C5-C6-C7 179°; C6-C7-C8-O9 117°; C7-C8-O9-H22 -50°   0.0
2          C1-N2-C4-C5 9°; C4-C5-C6-C7 180°; C6-C7-C8-O9 -9°; C7-C8-O9-H22 -60°     4.3
3          C1-N2-C4-C5 9°; C4-C5-C6-C7 -179°; C6-C7-C8-O9 122°; C7-C8-O9-H22 169°   6.5
4          C1-N2-C4-C5 149°; C4-C5-C6-C7 -179°; C6-C7-C8-O9 112°; C7-C8-O9-H22 56°  6.6
5          C1-N2-C4-C5 9°; C4-C5-C6-C7 -179°; C6-C7-C8-O9 1°; C7-C8-O9-H22 -178°    7.3